## Calculated deprotonation enthalpies (isolated molecules, 298.15 K, from a machine-learned potential, ±0.02 eV)

### CC(C)BCC(N)=O

{"ion_formed": "CC(C)B[CH-]C(N)=O", "atom": "C", "deprotonation_enthalpy_ev": 14.787}

### CC(C)CBS

{"ion_formed": "CC(C)CB[S-]", "atom": "S", "deprotonation_enthalpy_ev": 14.756}

### CCCBNC(C)=O

{"ion_formed": "CCCB[N-]C(C)=O", "atom": "N", "deprotonation_enthalpy_ev": 15.538}
{"ion_formed": "[CH2-]C(=O)NBCCC", "atom": "C", "deprotonation_enthalpy_ev": 15.902}

### CN(C)BCB(O)O

{"ion_formed": "CN(C)BCB([O-])O", "atom": "O", "deprotonation_enthalpy_ev": 15.501}

### CN(C)BC[N+](=O)[O-]

{"ion_formed": "CN(C)B[CH-][N+](=O)[O-]", "atom": "C", "deprotonation_enthalpy_ev": 15.062}